Effects of one substituent, computed (isolated molecules, 298.15 K, ±0.02 eV):

Bond dissociation enthalpy:

substituent: molecule | product | bond dissociation enthalpy (eV)
2-furyl: COC(O)(Cc1ccco1)[Si](C)(C)C | COC([O])(Cc1ccco1)[Si](C)(C)C + [H] | 3.905
4-fluorophenyl: COC(O)(Cc1ccc(F)cc1)[Si](C)(C)C | COC([O])(Cc1ccc(F)cc1)[Si](C)(C)C + [H] | 3.875
propynyl: CC#CCC(O)(OC)[Si](C)(C)C | CC#CCC([O])(OC)[Si](C)(C)C + [H] | 3.960
H: COC(C)(O)[Si](C)(C)C | COC(C)([O])[Si](C)(C)C + [H] | 3.914
trifluoromethoxy: COC(O)(COC(F)(F)F)[Si](C)(C)C | COC([O])(COC(F)(F)F)[Si](C)(C)C + [H] | 4.007

substituent: molecule | product | bond dissociation enthalpy (eV)
ethynyl: C#CCNCC#C | C#C[CH]NCC#C + [H] | 3.544
isopropyl: C#CCNCC(C)C | C#CCN[CH]C(C)C + [H] | 4.046
methylsulfonyl: C#CCNCS(C)(=O)=O | C#CCN[CH]S(C)(=O)=O + [H] | 3.913
acetoxy: C#CCNCOC(C)=O | C#CCN[CH]OC(C)=O + [H] | 4.254
vinyl: C#CCNCC=C | C#CCN[CH]C=C + [H] | 3.446

Deprotonation enthalpy:

substituent: molecule | product | deprotonation enthalpy (eV)
fluoro: COc1cc(F)n[nH]1 | COc1cc(F)n[n-]1 | 14.948
methoxycarbonyl: COC(=O)c1cc(OC)[nH]n1 | COC(=O)c1cc(OC)[n-]n1 | 14.772
aminomethyl: COc1cc(CN)n[nH]1 | COc1cc(CN)n[n-]1 | 15.105
trifluoromethyl: COc1cc(C(F)(F)F)n[nH]1 | COc1cc(C(F)(F)F)n[n-]1 | 14.637
amino: COc1cc(N)n[nH]1 | COc1cc(N)n[n-]1 | 15.278